**Calculated heats of reaction (isolated molecules, 298.15 K, machine-learned potential, ±5 kJ/mol)**

reaction,heat of reaction (kJ/mol)
O=S(=O)(Nc1cnsn1)C1CCC2CCNCC2NC1 + chlorine (ClCl) → O=S(=O)(Nc1cnsn1)C1CCC2CCNC(Cl)C2NC1 + hydrogen chloride (Cl),-146